Electron affinities of radicals (calculated, gas phase, 298.15 K, from a machine-learned potential, ±0.02 eV)

| radical | anion | electron affinity (eV) |
| --- | --- | --- |
| COC1=C(N)[N]N=N1 | COc1nn[n-]c1N | 2.267 |
| COc1nn[nH]c1[NH] | COc1nn[nH]c1[NH-] | 1.613 |
| CC(C)[CH]C(=O)CBr | CC(C)[CH-]C(=O)CBr | 2.165 |
| CC(C)CC(=O)[CH]Br | CC(C)CC(=O)[CH-]Br | 2.207 |